Conformers of CP(C)/C=N/C(=O)CN, calculated (gas phase, atoms numbered as in the SMILES, hydrogens last, from a machine-learned potential, ±0.1 kcal/mol)

{"conformer": "1", "shape": "C1-P2-C4-N5 -131°; C4-N5-C6-O7 -45°; N5-C6-C8-N9 -179°; C6-C8-N9-H19 61°", "delta_e_kcal_per_mol": 0.00}
{"conformer": "2", "shape": "C1-P2-C4-N5 -25°; C4-N5-C6-O7 41°; N5-C6-C8-N9 177°; C6-C8-N9-H19 -62°", "delta_e_kcal_per_mol": 0.14}
{"conformer": "3", "shape": "C1-P2-C4-N5 28°; C4-N5-C6-O7 43°; N5-C6-C8-N9 166°; C6-C8-N9-H19 34°", "delta_e_kcal_per_mol": 0.82}
{"conformer": "4", "shape": "C1-P2-C4-N5 -26°; C4-N5-C6-O7 44°; N5-C6-C8-N9 35°; C6-C8-N9-H19 -179°", "delta_e_kcal_per_mol": 2.00}